## Computed bond dissociation enthalpy by substituent (gas phase, 298.15 K, from a machine-learned potential, ±1.9 kJ/mol)

substituent	molecule	product	bond dissociation enthalpy (kJ/mol)
trifluoromethyl	O=C(CBr)OCC(F)(F)F	O=C([CH]Br)OCC(F)(F)F + [H]	388
bromo	O=C(CBr)OCBr	O=C([CH]Br)OCBr + [H]	388
fluoro	O=C(CBr)OCF	O=C([CH]Br)OCF + [H]	388
hydroxy	O=C(CBr)OCO	O=C([CH]Br)OCO + [H]	388
cyano	N#CCOC(=O)CBr	N#CCOC(=O)[CH]Br + [H]	388
chloro	O=C(CBr)OCCl	O=C([CH]Br)OCCl + [H]	388
mercapto	O=C(CBr)OCS	O=C([CH]Br)OCS + [H]	389
acetamido	CC(=O)NCOC(=O)CBr	CC(=O)NCOC(=O)[CH]Br + [H]	389
nitro	O=C(CBr)OC[N+](=O)[O-]	O=C([CH]Br)OC[N+](=O)[O-] + [H]	389
methylthio	CSCOC(=O)CBr	CSCOC(=O)[CH]Br + [H]	389
methoxymethyl	COCCOC(=O)CBr	COCCOC(=O)[CH]Br + [H]	389
H	COC(=O)CBr	COC(=O)[CH]Br + [H]	389
acetoxy	CC(=O)OCOC(=O)CBr	CC(=O)OCOC(=O)[CH]Br + [H]	389
phenyl	O=C(CBr)OCc1ccccc1	O=C([CH]Br)OCc1ccccc1 + [H]	389
ethynyl	C#CCOC(=O)CBr	C#CCOC(=O)[CH]Br + [H]	390
methylsulfonyl	CS(=O)(=O)COC(=O)CBr	CS(=O)(=O)COC(=O)[CH]Br + [H]	390
vinyl	C=CCOC(=O)CBr	C=CCOC(=O)[CH]Br + [H]	390
4-pyridyl	O=C(CBr)OCc1ccncc1	O=C([CH]Br)OCc1ccncc1 + [H]	390
cyclopropyl	O=C(CBr)OCC1CC1	O=C([CH]Br)OCC1CC1 + [H]	390
amino	NCOC(=O)CBr	NCOC(=O)[CH]Br + [H]	390
carboxy	O=C(O)COC(=O)CBr	O=C(O)COC(=O)[CH]Br + [H]	390
methoxycarbonyl	COC(=O)COC(=O)CBr	COC(=O)COC(=O)[CH]Br + [H]	390
benzyl	O=C(CBr)OCCc1ccccc1	O=C([CH]Br)OCCc1ccccc1 + [H]	390
methyl	CCOC(=O)CBr	CCOC(=O)[CH]Br + [H]	390
methoxy	COCOC(=O)CBr	COCOC(=O)[CH]Br + [H]	390
acetyl	CC(=O)COC(=O)CBr	CC(=O)COC(=O)[CH]Br + [H]	391
tert-butyl	CC(C)(C)COC(=O)CBr	CC(C)(C)COC(=O)[CH]Br + [H]	391
formyl	O=CCOC(=O)CBr	O=CCOC(=O)[CH]Br + [H]	391
ethyl	CCCOC(=O)CBr	CCCOC(=O)[CH]Br + [H]	391
isopropyl	CC(C)COC(=O)CBr	CC(C)COC(=O)[CH]Br + [H]	392
hydroxymethyl	O=C(CBr)OCCO	O=C([CH]Br)OCCO + [H]	392
phenoxy	O=C(CBr)OCOc1ccccc1	O=C([CH]Br)OCOc1ccccc1 + [H]	393
aminomethyl	NCCOC(=O)CBr	NCCOC(=O)[CH]Br + [H]	393
carbamoyl	NC(=O)COC(=O)CBr	NC(=O)COC(=O)[CH]Br + [H]	394
dimethylamino	CN(C)COC(=O)CBr	CN(C)COC(=O)[CH]Br + [H]	394

substituent	molecule	product	bond dissociation enthalpy (kJ/mol)
hydroxy	OCSCS	OCS[CH]S + [H]	374
amino	NCSCS	NCS[CH]S + [H]	374
methoxy	COCSCS	COCS[CH]S + [H]	374
dimethylamino	CN(C)CSCS	CN(C)CS[CH]S + [H]	375
tert-butyl	CC(C)(C)CSCS	CC(C)(C)CS[CH]S + [H]	376
isopropyl	CC(C)CSCS	CC(C)CS[CH]S + [H]	376
ethyl	CCCSCS	CCCS[CH]S + [H]	376
carbamoyl	NC(=O)CSCS	NC(=O)CS[CH]S + [H]	377
methyl	CCSCS	CCS[CH]S + [H]	377
H	CSCS	CS[CH]S + [H]	378
acetamido	CC(=O)NCSCS	CC(=O)NCS[CH]S + [H]	378
aminomethyl	NCCSCS	NCCS[CH]S + [H]	378
hydroxymethyl	OCCSCS	OCCS[CH]S + [H]	379
methoxycarbonyl	COC(=O)CSCS	COC(=O)CS[CH]S + [H]	379
formyl	O=CCSCS	O=CCS[CH]S + [H]	379
methylthio	CSCSCS	CSCS[CH]S + [H]	379
carboxy	O=C(O)CSCS	O=C(O)CS[CH]S + [H]	379
benzyl	SCSCCc1ccccc1	S[CH]SCCc1ccccc1 + [H]	380
ethynyl	C#CCSCS	C#CCS[CH]S + [H]	381
cyclopropyl	SCSCC1CC1	S[CH]SCC1CC1 + [H]	382
fluoro	FCSCS	FCS[CH]S + [H]	382
acetoxy	CC(=O)OCSCS	CC(=O)OCS[CH]S + [H]	382
phenyl	SCSCc1ccccc1	S[CH]SCc1ccccc1 + [H]	382
mercapto	SCSCS	S[CH]SCS + [H]	383
chloro	SCSCCl	S[CH]SCCl + [H]	384
methylsulfonyl	CS(=O)(=O)CSCS	CS(=O)(=O)CS[CH]S + [H]	384
trifluoromethyl	FC(F)(F)CSCS	FC(F)(F)CS[CH]S + [H]	384
nitro	O=[N+]([O-])CSCS	O=[N+]([O-])CS[CH]S + [H]	384
cyano	N#CCSCS	N#CCS[CH]S + [H]	385
bromo	SCSCBr	S[CH]SCBr + [H]	385
vinyl	C=CCSCS	C=CCS[CH]S + [H]	386
acetyl	CC(=O)CSCS	CC(=O)CS[CH]S + [H]	387

substituent	molecule	product	bond dissociation enthalpy (kJ/mol)
methylthio	CSc1ccncc1	CSc1c[c]ncc1 + [H]	447
methoxy	COc1ccncc1	COc1c[c]ncc1 + [H]	448
dimethylamino	CN(C)c1ccncc1	CN(C)c1c[c]ncc1 + [H]	448
tert-butyl	CC(C)(C)c1ccncc1	CC(C)(C)c1c[c]ncc1 + [H]	448
benzyl	c1ccc(Cc2ccncc2)cc1	[c]1cc(Cc2ccccc2)ccn1 + [H]	448
isopropyl	CC(C)c1ccncc1	CC(C)c1c[c]ncc1 + [H]	448
aminomethyl	NCc1ccncc1	NCc1c[c]ncc1 + [H]	448
cyclopropyl	c1cc(C2CC2)ccn1 ((4-pyridyl)cyclopropane)	[c]1cc(C2CC2)ccn1 + [H]	448
ethyl	CCc1ccncc1	CCc1c[c]ncc1 + [H]	448
amino	Nc1ccncc1	Nc1c[c]ncc1 + [H]	449
methyl	Cc1ccncc1	Cc1c[c]ncc1 + [H]	449
mercapto	Sc1ccncc1	Sc1c[c]ncc1 + [H]	449
H	c1ccncc1 (pyridine)	[c]1ccccn1 + [H]	449
hydroxy	Oc1ccncc1	Oc1c[c]ncc1 + [H]	449
hydroxymethyl	OCc1ccncc1	OCc1c[c]ncc1 + [H]	449
vinyl	C=Cc1ccncc1	C=Cc1c[c]ncc1 + [H]	449
phenyl	c1ccc(-c2ccncc2)cc1 ((4-pyridyl)benzene)	[c]1cc(-c2ccccc2)ccn1 + [H]	449
acetamido	CC(=O)Nc1ccncc1	CC(=O)Nc1c[c]ncc1 + [H]	450
bromo	Brc1ccncc1	Brc1c[c]ncc1 + [H]	450
acetyl	CC(=O)c1ccncc1	CC(=O)c1c[c]ncc1 + [H]	450
carbamoyl	NC(=O)c1ccncc1	NC(=O)c1c[c]ncc1 + [H]	450
chloro	Clc1ccncc1	Clc1c[c]ncc1 + [H]	450
acetoxy	CC(=O)Oc1ccncc1	CC(=O)Oc1c[c]ncc1 + [H]	450
ethynyl	C#Cc1ccncc1 ((4-pyridyl)acetylene)	C#Cc1c[c]ncc1 + [H]	450
formyl	O=Cc1ccncc1	O=Cc1c[c]ncc1 + [H]	450
methoxycarbonyl	COC(=O)c1ccncc1	COC(=O)c1c[c]ncc1 + [H]	451
fluoro	Fc1ccncc1	Fc1c[c]ncc1 + [H]	451
carboxy	O=C(O)c1ccncc1	O=C(O)c1c[c]ncc1 + [H]	451
methylsulfonyl	CS(=O)(=O)c1ccncc1	CS(=O)(=O)c1c[c]ncc1 + [H]	452
trifluoromethyl	FC(F)(F)c1ccncc1	FC(F)(F)c1c[c]ncc1 + [H]	452
cyano	N#Cc1ccncc1	N#Cc1c[c]ncc1 + [H]	452
nitro	O=[N+]([O-])c1ccncc1	O=[N+]([O-])c1c[c]ncc1 + [H]	454